**Tautomeric equilibria, computed (gas phase, 298.15 K, ±0.3 to 0.8 kcal/mol)**

| tautomer A | tautomer B | ΔH (A to B) (kcal/mol) | ΔG (A to B) (kcal/mol) |
| --- | --- | --- | --- |
| C=CCC(N=O)NC(C)=O | C=CCC(=NO)NC(C)=O | -20.8 | -20.2 |
| C=CCC(=NO)NC(=C)O | C=CCC(=NO)NC(C)=O | -24.3 | -24.7 |
| C=CCC(N=O)N=C(C)O | C=CCC(=NO)NC(C)=O | -32.8 | -33.1 |
| C=CCC(=NC(C)=O)NO | C=CCC(=NO)NC(C)=O | -9.9 | -10.7 |
| OC1=CCC(=C(O)O)CC1=C(O)O | O=C(O)C1CCC(=O)C(C(=O)O)C1 | -50.5 | -50.0 |
| O=C(O)C1CC(=C(O)O)CCC1=O | O=C(O)C1CCC(=O)C(C(=O)O)C1 | -19.8 | -21.1 |
| O=C(O)C1=C(O)CCC(=C(O)O)C1 | O=C(O)C1CCC(=O)C(C(=O)O)C1 | -21.4 | -21.3 |
| C=CCN=CCc1ccc(Cl)cc1 | C=CCNC=Cc1ccc(Cl)cc1 | 0.2 | 0.1 |
| NC(O)=NNc1c(C(F)(F)F)cnc2ccccc12 | NC(=O)NNc1c(C(F)(F)F)cnc2ccccc12 | -10.7 | -10.7 |
| N=C(O)NN=c1c(C(F)(F)F)c[nH]c2ccccc12 | NC(=O)NNc1c(C(F)(F)F)cnc2ccccc12 | -18.0 | -18.1 |
| NC(=O)NN=c1c(C(F)(F)F)c[nH]c2ccccc12 | NC(=O)NNc1c(C(F)(F)F)cnc2ccccc12 | -1.1 | -0.9 |
| N=C(O)NNc1c(C(F)(F)F)cnc2ccccc12 | NC(=O)NNc1c(C(F)(F)F)cnc2ccccc12 | -14.7 | -14.9 |
| CC(O)=NCCF | CC(=O)NCCF | -13.1 | -13.7 |
| C=C(O)NCCF | CC(=O)NCCF | -24.9 | -25.9 |
| NCC=C(O)C1=CC=CC(=O)C1 | NCCC(=O)c1cccc(O)c1 | -22.7 | -22.5 |
| NCC=C(O)c1cccc(O)c1 | NCCC(=O)c1cccc(O)c1 | -7.7 | -8.0 |
| NCCC(=O)C1=CC=CC(=O)C1 | NCCC(=O)c1cccc(O)c1 | -17.8 | -16.9 |
| CCC=CCC(=O)Cc1ccccc1 | CCCC=CC(=O)Cc1ccccc1 | -1.8 | -1.4 |
| CCCC=CC(O)=Cc1ccccc1 | CCCC=CC(=O)Cc1ccccc1 | -6.3 | -6.2 |
| CCC=CC=C(O)Cc1ccccc1 | CCCC=CC(=O)Cc1ccccc1 | -7.8 | -7.5 |
| CCC=CCC(O)=Cc1ccccc1 | CCCC=CC(=O)Cc1ccccc1 | -9.3 | -9.2 |
| C=C(O)OCNc1cccc(C(C)C)c1 | CC(=O)OCNc1cccc(C(C)C)c1 | -27.6 | -28.2 |